Bonds broken and formed, calculated (isolated molecules, 298.15 K, bond dissociation enthalpies in kJ/mol, ±3 kJ/mol):

C#Cc1cccc2cc(CC)[nH]c12 + C -> C#Cc1cccc2cc(C(C)C)[nH]c12 + [H][H]
Broken: C-H in C#Cc1cccc2cc(CC)[nH]c12 354.5, C-H in C 438.0
Formed: C-C in C#Cc1cccc2cc(C(C)C)[nH]c12 310.0, H-H in [H][H] 435.4
ΔH = 792.5 - 745.4 = 47.1 kJ/mol

C#Cc1cccc2cc(Cc3ccccc3)[nH]c12 + Br -> BrCc1ccccc1 + C#Cc1cccc2cc[nH]c12
Broken: C-C in C#Cc1cccc2cc(Cc3ccccc3)[nH]c12 416.6, Br-H in Br 364.7
Formed: C-Br in BrCc1ccccc1 244.8, C-H in C#Cc1cccc2cc[nH]c12 499.2
ΔH = 781.3 - 744.0 = 37.3 kJ/mol